**Computed isomers (isolated molecules, 298.15 K, ±0.3 kcal/mol)**

**C14H19NO**

| isomer | relative enthalpy (kcal/mol) |
| --- | --- |
| COc1ccc(/N=C\C=C\C(C)(C)C)cc1 | 2.6 |
| COc1ccc(/N=C/C=C\C(C)(C)C)cc1 | 4.8 |
| COc1ccc(/N=C\C=C/C(C)(C)C)cc1 | 7.9 |
| COc1ccc(/N=C/C=C/C(C)(C)C)cc1 | 0.0 |

**C13H29OPSi**

| isomer | relative enthalpy (kcal/mol) |
| --- | --- |
| CC[C@@H]1C[C@@H]([P@](C)C[Si](C)(C)C)[C@H]1CCO | 3.1 |
| CC[C@@H]1C[C@H]([P@](C)C[Si](C)(C)C)[C@@H]1CCO | 4.6 |
| CC[C@@H]1C[C@@H]([P@@](C)C[Si](C)(C)C)[C@@H]1CCO | 3.5 |
| CC[C@@H]1C[C@H]([P@@](C)C[Si](C)(C)C)[C@H]1CCO | 0.0 |

**C11H9F3N4O**

| isomer | relative enthalpy (kcal/mol) |
| --- | --- |
| Cn1cnc(/N=C\c2ccccc2OC(F)(F)F)n1 | 7.4 |
| Cn1cnc(/N=C/c2ccccc2OC(F)(F)F)n1 | 0.0 |